Computed positions (Å), a relaxed molecule. Atoms in the order of the SMILES, hydrogens last

N#CC/C(CC1CC1)=N\O

Bonds of each atom but hydrogen, with their lengths:
N1: C2 1.156
C2: N1 1.156, C3 1.461
C3: C2 1.461, C4 1.511, H11 1.092, H12 1.086
C4: C3 1.511, C5 1.498, N9 1.277
C5: C4 1.498, C6 1.510, H13 1.093, H14 1.089
C6: C5 1.510, C7 1.500, C8 1.506, H15 1.083
C7: C6 1.500, C8 1.503, H16 1.080, H17 1.079
C8: C6 1.506, C7 1.503, H18 1.080, H19 1.080
N9: C4 1.277, O10 1.405
O10: N9 1.405, H20 0.959

Double bond: C4=N9
Triple bond: N1#C2

Angles: N1–C2–C3 179°, C2–C3–C4 112°, C3–C4–C5 120°, C3–C4–N9 123°, C5–C4–N9 117°, C4–C5–C6 112°, C5–C6–C7 119°, C5–C6–C8 120°, C7–C6–C8 60°, C6–C7–C8 60°, C6–C8–C7 60°, C4–N9–O10 112°

20
N#CC/C(CC1CC1)=N\O
N -1.384 1.028 -2.644
C -1.564 0.790 -1.527
C -1.765 0.492 -0.111
C -0.589 0.935 0.728
C 0.807 0.636 0.274
C 1.086 -0.848 0.244
C 2.206 -1.362 -0.611
C 0.781 -1.655 -0.990
N -0.715 1.511 1.861
O -2.060 1.700 2.220
H -1.894 -0.587 -0.006
H -2.675 0.975 0.234
H 0.960 1.048 -0.727
H 1.494 1.139 0.953
H 0.942 -1.351 1.192
H 2.740 -0.640 -1.211
H 2.808 -2.171 -0.227
H 0.378 -1.134 -1.846
H 0.423 -2.665 -0.859
H -1.979 2.165 3.055